Distorted molecules: calculated positions (Å), displacements from the relaxed shape (Å), forces (kcal/mol/Å, ±0.2) and work on the way back, half of force times distance (kcal/mol); atoms in the order of the SMILES, hydrogens last

**COCC/C=C\C(C)C**

atom,x (Å),y (Å),z (Å),dx (Å),dy (Å),dz (Å),Fx (kcal/mol/Å),Fy (kcal/mol/Å),Fz (kcal/mol/Å),work (kcal/mol)
C1,0.292,-3.003,0.841,0.020,0.044,-0.029,-40.1,-41.9,11.6,1.5
O2,-0.162,-1.824,0.285,-0.015,0.008,-0.014,1.9,19.9,-14.0,-0.2
C3,-0.509,-1.957,-1.098,-0.019,0.032,-0.037,15.5,-46.5,21.2,1.3
C4,-0.911,-0.633,-1.625,-0.029,0.000,-0.005,12.6,22.2,29.4,0.3
C5,0.254,0.306,-1.710,-0.025,-0.008,-0.007,12.2,42.0,50.2,0.5
C6,0.637,1.246,-0.766,0.019,0.015,0.027,-34.2,-44.2,-39.1,1.2
C7,-0.117,1.534,0.503,-0.045,0.007,0.000,32.1,3.8,6.3,0.7
C8,-0.546,2.993,0.534,-0.022,0.008,-0.010,4.4,-1.7,-3.8,0.0
C9,0.818,1.233,1.691,-0.046,0.015,0.021,57.6,-45.6,-80.5,2.5
H10,-0.527,-3.804,0.827,-0.002,-0.007,-0.008,17.1,19.8,-0.8,0.1
H11,0.517,-2.853,1.892,-0.012,-0.004,-0.015,5.2,5.8,-1.2,0.0
H12,1.116,-3.462,0.324,-0.033,-0.016,-0.027,15.8,2.8,-7.0,0.2
H13,0.364,-2.402,-1.647,0.000,0.000,-0.032,-13.0,10.0,6.2,0.1
H14,-1.322,-2.712,-1.126,0.001,-0.017,0.028,3.6,9.2,-7.4,0.2
H15,-1.284,-0.763,-2.593,0.015,0.025,0.024,-19.8,-4.6,-33.6,0.6
H16,-1.692,-0.247,-0.966,-0.012,-0.018,0.032,-0.4,1.0,-5.7,0.1
H17,0.879,0.206,-2.566,-0.032,-0.004,0.013,9.4,-2.7,-13.9,0.2
H18,1.518,1.832,-0.989,0.016,-0.002,-0.002,2.6,3.1,3.2,0.0
H19,-0.965,0.880,0.589,-0.018,-0.003,-0.010,-9.6,-5.4,-1.1,-0.1
H20,-0.990,3.232,1.494,0.026,0.019,0.004,-7.1,2.2,1.4,0.1
H21,0.338,3.628,0.431,0.003,-0.024,-0.013,-2.3,0.6,-2.6,0.0
H22,-1.234,3.195,-0.290,-0.018,-0.012,-0.023,0.2,4.0,5.0,0.1
H23,1.146,0.144,1.664,-0.008,-0.025,0.007,-12.5,27.6,-1.1,0.3
H24,0.391,1.396,2.581,0.013,-0.041,-0.040,-38.2,18.6,76.2,2.2
H25,1.767,1.799,1.611,0.000,-0.029,0.007,-12.9,0.0,1.3,0.0

Sum of the work: 11.8 kcal/mol. Energy above the relaxed shape: 11.6 kcal/mol

**CC/C(O)=C/C(=O)CF**

atom,x (Å),y (Å),z (Å),dx (Å),dy (Å),dz (Å),Fx (kcal/mol/Å),Fy (kcal/mol/Å),Fz (kcal/mol/Å),work (kcal/mol)
C1,-1.580,0.792,-2.255,0.014,0.017,-0.015,-14.7,-59.0,18.0,0.7
C2,-1.753,0.440,-0.760,0.024,0.004,0.001,-29.3,6.8,-7.1,0.3
C3,-0.484,0.498,-0.032,0.008,-0.058,-0.018,-0.3,77.9,0.9,2.3
O4,-0.028,1.793,0.057,-0.006,0.002,0.013,7.5,-34.7,3.6,0.0
C5,0.170,-0.518,0.523,0.004,-0.015,-0.020,27.4,-0.9,20.3,0.1
C6,1.425,-0.238,1.226,0.009,0.056,0.017,-3.7,-71.5,-4.7,2.1
O7,1.962,0.843,1.328,0.008,0.026,-0.001,9.2,25.3,4.7,-0.4
C8,2.192,-1.484,1.824,0.034,-0.019,0.013,-50.2,30.4,1.2,1.1
F9,1.486,-2.650,1.600,-0.008,0.009,-0.020,5.4,2.5,2.4,0.0
H10,-0.905,0.056,-2.716,-0.009,-0.027,-0.008,-2.0,10.3,1.1,0.1
H11,-1.244,1.759,-2.368,-0.038,-0.025,-0.012,21.1,45.8,-7.0,0.9
H12,-2.542,0.695,-2.733,0.003,-0.013,0.032,-6.5,0.1,-5.6,0.1
H13,-2.516,1.138,-0.300,-0.023,0.013,0.010,22.8,-14.9,-8.0,0.4
H14,-2.142,-0.568,-0.655,0.019,0.007,-0.014,-4.1,-3.0,-2.5,0.0
H15,0.846,1.726,0.553,0.010,-0.014,0.012,-15.8,5.4,-9.1,0.2
H16,-0.267,-1.487,0.480,-0.018,0.006,0.005,2.9,-12.7,1.6,0.1
H17,3.135,-1.533,1.367,-0.005,-0.001,0.019,29.0,-4.3,-14.6,0.2
H18,2.289,-1.307,2.888,0.015,-0.012,0.008,1.3,-3.5,4.6,0.0

Sum of the work: 8.4 kcal/mol. Energy above the relaxed shape: 8.4 kcal/mol